Enthalpies of isomers (computed, isolated molecules, 298.15 K, ±0.013 eV)

**C8H8F7NO3**

isomer                                              relative enthalpy (eV)
O=C(O)[C@@H]1NCC[C@H](C(F)(F)F)[C@@]1(F)OC(F)(F)F   0.155
O=C(O)[C@@H]1NCC[C@H](C(F)(F)F)[C@]1(F)OC(F)(F)F    0.118
O=C(O)[C@@H]1NCC[C@@H](C(F)(F)F)[C@]1(F)OC(F)(F)F   0.012
O=C(O)[C@@H]1NCC[C@@H](C(F)(F)F)[C@@]1(F)OC(F)(F)F  0.000

**C8H5Br2N5O2S2**

isomer                                    relative enthalpy (eV)
NS(=O)(=O)c1csc(/N=C\c2cc(Br)c(Br)nn2)n1  0.242
NS(=O)(=O)c1csc(/N=C/c2cc(Br)c(Br)nn2)n1  0.000